**Calculated reaction thermochemistry (gas phase, 298.15 K, from a machine-learned potential, ±0.03 eV)**

{"reaction": "CC(=O)NCC(C)CC(N)=O + C -> CC(C)CC(N)=O + CNC(C)=O", "type": "exchange of groups with methane", "delta_h_ev": 0.394}
{"reaction": "CC(=O)NCC(C)CC(N)=O + O -> CC(=O)NCC(C)CC(=O)O + N", "type": "hydrolysis of the C(=O)-N bond", "delta_h_ev": 0.158}
{"reaction": "CC(=O)NCC(C)CC(N)=O + C -> CC + CC(=O)NCCCC(N)=O", "type": "exchange of groups with methane", "delta_h_ev": 0.190}
{"reaction": "CC(=O)NCC(C)CC(N)=O + O -> CC(=O)O + CC(CN)CC(N)=O", "type": "hydrolysis of the C(=O)-N bond", "delta_h_ev": 0.367}
{"reaction": "CC(=O)NCC(C)CCN + O -> CC(=O)O + CC(CN)CCN", "type": "hydrolysis of the C(=O)-N bond", "delta_h_ev": 0.358}
{"reaction": "CC(=O)NCC(C)CCN + ClCl -> CC(=O)NCC(C)(Cl)CCN + Cl", "type": "chlorination of a saturated carbon", "delta_h_ev": -1.396}
{"reaction": "CC(=O)NCC(C)CCN + C -> CCCN + CCCNC(C)=O", "type": "exchange of groups with methane", "delta_h_ev": 0.261}
{"reaction": "CC(=O)NCC(C)CCN + ClCl -> CC(=O)NCC(C)C(Cl)CN + Cl", "type": "chlorination of a saturated carbon", "delta_h_ev": -1.376}
{"reaction": "CC(=O)NCC(C)CCO + C -> CC(=O)NCC(C)C + CCO", "type": "exchange of groups with methane", "delta_h_ev": 0.240}
{"reaction": "CC(=O)NCC(C)CCO + ClCl -> CC(=O)NCC(C)CC(O)Cl + Cl", "type": "chlorination of a saturated carbon", "delta_h_ev": -1.469}
{"reaction": "CC(=O)NCC(C)CCO -> C=CC(C)CNC(C)=O + O", "type": "loss of water", "delta_h_ev": 0.467}
{"reaction": "CC(=O)NCC(C)CCO + C -> CCC(C)CNC(C)=O + CO", "type": "exchange of groups with methane", "delta_h_ev": 0.398}
{"reaction": "CC(=O)NCC(C)COC(C)=O + C -> CC(=O)NCC(C)C + COC(C)=O", "type": "exchange of groups with methane", "delta_h_ev": 0.256}
{"reaction": "CC(=O)NCC(C)COC(C)=O + O -> CC(=O)O + CC(=O)OCC(C)CN", "type": "hydrolysis of the C(=O)-N bond", "delta_h_ev": 0.244}
{"reaction": "CC(=O)NCC(C)COC(C)=O + O -> CC(=O)NCC(C)CO + CC(=O)O", "type": "hydrolysis of the C(=O)-O bond", "delta_h_ev": 0.026}
{"reaction": "CC(=O)NCC(C)COC(C)=O + ClCl -> CC(=O)NCC(CCl)COC(C)=O + Cl", "type": "chlorination of a saturated carbon", "delta_h_ev": -1.244}